Tautomeric equilibria (computed, gas phase, 298.15 K, ±1.4 to 3 kJ/mol):

tautomer A	tautomer B	ΔH (A to B) (kJ/mol)	ΔG (A to B) (kJ/mol)
CCCC(=S)OC	CCC=C(S)OC	60	56
O=C(O)C1CCSCC1	OC(O)=C1CCSCC1	105	103
CN(C)c1cnc(C(N)=O)nc1	CN(C)c1cnc(C(=N)O)nc1	44	47
O=C(O)CSCc1ccccc1	OC(O)=CSCc1ccccc1	83	83
COc1ccc(-c2cc(C(F)(F)F)n[nH]2)cc1	COc1ccc(-c2cc(C(F)(F)F)[nH]n2)cc1	4	4